Effects of one substituent, calculated (gas phase, 298.15 K, machine-learned potential, ±0.02 eV):

Bond dissociation enthalpy

substituent,molecule,product,bond dissociation enthalpy (eV)
vinyl,C=CCC(CO)CO,C=C[CH]C(CO)CO + [H],3.763
4-methoxyphenyl,COc1ccc(CC(CO)CO)cc1,COc1ccc([CH]C(CO)CO)cc1 + [H],3.824
phenyl,OCC(CO)Cc1ccccc1,OCC([CH]c1ccccc1)CO + [H],3.829
ethynyl,C#CCC(CO)CO,C#C[CH]C(CO)CO + [H],3.860
methylthio,CSCC(CO)CO,CS[CH]C(CO)CO + [H],4.004
methoxy,COCC(CO)CO,CO[CH]C(CO)CO + [H],4.143
chloromethyl,OCC(CO)CCCl,OCC([CH]CCl)CO + [H],4.172
cyclobutyl,OCC(CO)CC1CCC1,OCC([CH]C1CCC1)CO + [H],4.239
benzyl,OCC(CO)CCc1ccccc1,OCC([CH]Cc1ccccc1)CO + [H],4.289
H,CC(CO)CO,[CH2]C(CO)CO + [H],4.416

substituent,molecule,product,bond dissociation enthalpy (eV)
tert-butyl,CC(C)(C)CC(=O)CC(N)=O,CC(C)(C)C[C]=O + [CH2]C(N)=O,3.484
trifluoromethyl,NC(=O)CC(=O)CC(F)(F)F,[CH2]C(N)=O + O=[C]CC(F)(F)F,3.509
isopropyl,CC(C)CC(=O)CC(N)=O,CC(C)C[C]=O + [CH2]C(N)=O,3.522
ethyl,CCCC(=O)CC(N)=O,CCC[C]=O + [CH2]C(N)=O,3.525
cyclopropyl,NC(=O)CC(=O)CC1CC1,[CH2]C(N)=O + O=[C]CC1CC1,3.530
formyl,NC(=O)CC(=O)CC=O,[CH2]C(N)=O + O=[C]CC=O,3.536
methyl,CCC(=O)CC(N)=O,CC[C]=O + [CH2]C(N)=O,3.538
phenyl,NC(=O)CC(=O)Cc1ccccc1,[CH2]C(N)=O + O=[C]Cc1ccccc1,3.555
4-methylphenyl,Cc1ccc(CC(=O)CC(N)=O)cc1,Cc1ccc(C[C]=O)cc1 + [CH2]C(N)=O,3.558
azidocarbonyl,[N-]=[N+]=NC(=O)CC(=O)CC(N)=O,[N-]=[N+]=NC(=O)C[C]=O + [CH2]C(N)=O,3.561
acetyl,CC(=O)CC(=O)CC(N)=O,CC(=O)C[C]=O + [CH2]C(N)=O,3.561
trimethylsilyl,C[Si](C)(C)CC(=O)CC(N)=O,C[Si](C)(C)C[C]=O + [CH2]C(N)=O,3.562
benzyl,NC(=O)CC(=O)CCc1ccccc1,[CH2]C(N)=O + O=[C]CCc1ccccc1,3.564
carbamoyl,NC(=O)CC(=O)CC(N)=O,[CH2]C(N)=O + NC(=O)C[C]=O,3.571
hydroxymethyl,NC(=O)CC(=O)CCO,[CH2]C(N)=O + O=[C]CCO,3.571
acetoxy,CC(=O)OCC(=O)CC(N)=O,CC(=O)OC[C]=O + [CH2]C(N)=O,3.588
acetamido,CC(=O)NCC(=O)CC(N)=O,CC(=O)NC[C]=O + [CH2]C(N)=O,3.593
cyano,N#CCC(=O)CC(N)=O,N#CC[C]=O + [CH2]C(N)=O,3.607
hydroxy,NC(=O)CC(=O)CO,[CH2]C(N)=O + O=[C]CO,3.630
sulfooxy,NC(=O)CC(=O)COS(=O)(=O)O,[CH2]C(N)=O + O=[C]COS(=O)(=O)O,3.850

Deprotonation enthalpy

substituent,molecule,product,deprotonation enthalpy (eV)
nitro,CC(NC(=O)c1ccccc1)[N+](=O)[O-],C[C-](NC(=O)c1ccccc1)[N+](=O)[O-],14.932
formyl,CC(C=O)NC(=O)c1ccccc1,C[C-](C=O)NC(=O)c1ccccc1,15.181
acetyl,CC(=O)C(C)NC(=O)c1ccccc1,CC(=O)[C-](C)NC(=O)c1ccccc1,15.371
carboxy,CC(NC(=O)c1ccccc1)C(=O)O,C[C-](NC(=O)c1ccccc1)C(=O)O,15.493
methoxycarbonyl,COC(=O)C(C)NC(=O)c1ccccc1,COC(=O)[C-](C)NC(=O)c1ccccc1,15.629
cyano,CC(C#N)NC(=O)c1ccccc1,C[C-](C#N)NC(=O)c1ccccc1,15.690
methylsulfonyl,CC(NC(=O)c1ccccc1)S(C)(=O)=O,C[C-](NC(=O)c1ccccc1)S(C)(=O)=O,15.758
carbamoyl,CC(NC(=O)c1ccccc1)C(N)=O,C[C-](NC(=O)c1ccccc1)C(N)=O,15.779